## Heats of reaction (computed, isolated molecules, 298.15 K, ±2 to 5 kJ/mol)

reaction: type; heat of reaction (kJ/mol); ΔG (kJ/mol); log10 K
CN(O)C1(O)NC(P(C)C)Cc2c[nH]nc21 + ClCl (chlorine) → CN(O)C1(O)NC(P(C)CCl)Cc2c[nH]nc21 + Cl (hydrogen chloride): chlorination of a saturated carbon; -106; -104; 18.1
CN(O)C1(O)NC(P(C)C)Cc2c[nH]nc21 + O[N+](=O)[O-] (nitric acid) → CN(O)C1(O)NC(P(C)C)Cc2c1n[nH]c2[N+](=O)[O-] + O (water): nitration of the aromatic ring with nitric acid; -109; -102; 17.9
CN(O)C1C(Cl)CC1Br + [H][H] (hydrogen) → CC(Cl)C(CBr)N(C)O: opening of the four-membered ring with hydrogen; -117; -83; 14.6
CN(O)C1C(Cl)CC1Br + ClCl (chlorine) → CN(O)C1C(Cl)CC1(Cl)Br + Cl (hydrogen chloride): chlorination of a saturated carbon; -109; -105; 18.4
CN(O)c1cc(N(C)c2cccc(C(F)(F)F)c2)cn1C(N)=O + ClCl (chlorine) → CN(O)c1cc(N(CCl)c2cccc(C(F)(F)F)c2)cn1C(N)=O + Cl (hydrogen chloride): chlorination of a saturated carbon; -137; -136; 23.8
CN(O)c1cc(N(C)c2cccc(C(F)(F)F)c2)cn1C(N)=O + ClCl (chlorine) → CN(O)c1c(Cl)c(N(C)c2cccc(C(F)(F)F)c2)cn1C(N)=O + Cl (hydrogen chloride): chlorination of the aromatic ring; -113; -113; 19.7
CN(O)c1ccncn1 + O[N+](=O)[O-] (nitric acid) → CN(O)c1ccnc([N+](=O)[O-])n1 + O (water): nitration of the aromatic ring with nitric acid; -108; -102; 18.0
CN(O)c1ccncn1 + ClCl (chlorine) → ON(CCl)c1ccncn1 + Cl (hydrogen chloride): chlorination of a saturated carbon; -130; -126; 22.1